Isomers, computed (isolated molecules, 298.15 K, ±1.3 kJ/mol)

**C15H18O**

| isomer | enthalpy above the lowest of these (kJ/mol) |
| --- | --- |
| CC(=O)C[C@H]1C[C@H]1/C=C/c1ccc(C)cc1 | 0 |
| CC(=O)C[C@H]1C[C@@H]1/C=C/c1ccc(C)cc1 | 0 |
| CC(=O)C[C@H]1C[C@H]1/C=C\c1ccc(C)cc1 | 3 |
| CC(=O)C[C@H]1C[C@@H]1/C=C\c1ccc(C)cc1 | 3 |

**C13H19N5O2S2**

| isomer | enthalpy above the lowest of these (kJ/mol) |
| --- | --- |
| C=CS[C@]1(S)CCC[C@](NC(=O)c2nnn[nH]2)(C(C)=O)CC1 | 0 |
| C=CS[C@]1(S)CCC[C@@](NC(=O)c2nnn[nH]2)(C(C)=O)CC1 | 5 |

**C15H21NO2S3**

| isomer | enthalpy above the lowest of these (kJ/mol) |
| --- | --- |
| COc1ccc(S/C=N\[C@H]2CCO[C@@H]3CCCS[C@H]3C2)s1 | 0 |
| COc1ccc(S/C=N/[C@H]2CCO[C@@H]3CCCS[C@H]3C2)s1 | 7 |
| COc1ccc(S/C=N\[C@H]2CCO[C@H]3CCCS[C@@H]3C2)s1 | 11 |
| COc1ccc(S/C=N/[C@H]2CCO[C@H]3CCCS[C@@H]3C2)s1 | 13 |